Calculated conformers of O=P(O)(O)Oc1cccc([C@H]2CO2)c1 (isolated molecules, atoms numbered as in the SMILES, hydrogens last, ±0.4 kJ/mol)

conformer	shape	ΔE (kJ/mol)
1	O1-P2-O3-H15 -23°; O1-P2-O4-H16 -21°; O1-P2-O5-C6 -56°; P2-O5-C6-C7 -115°; C9-C10-C11-C12 137°	0.00
2	O1-P2-O3-H15 -13°; O1-P2-O4-H16 -18°; O1-P2-O5-C6 -62°; P2-O5-C6-C7 -129°; C9-C10-C11-C12 -50°	0.23
3	O1-P2-O3-H15 19°; O1-P2-O4-H16 12°; O1-P2-O5-C6 62°; P2-O5-C6-C7 -52°; C9-C10-C11-C12 130°	0.71
4	O1-P2-O3-H15 17°; O1-P2-O4-H16 18°; O1-P2-O5-C6 60°; P2-O5-C6-C7 -60°; C9-C10-C11-C12 -49°	0.93
5	O1-P2-O3-H15 -19°; O1-P2-O4-H16 -16°; O1-P2-O5-C6 -61°; P2-O5-C6-C7 57°; C9-C10-C11-C12 -50°	1.05